Vibrations, computed (gas phase, harmonic)

CCN(C)/C=C/C(=O)O, C6H11NO2:

Harmonic vibrations (cm^-1): 51, 65, 127, 137, 151, 208, 237, 286, 342, 370, 430, 498, 567, 588, 650, 755, 800, 812, 840, 976, 997, 1008, 1092, 1114, 1126, 1151, 1166, 1246, 1298, 1305, 1346, 1392, 1410, 1418, 1452, 1477, 1494, 1495, 1501, 1515, 1532, 1677, 1774, 3011, 3041, 3049, 3088, 3098, 3123, 3126, 3137, 3177, 3232, 3786
Zero-point energy: 4.633 eV
Entropy at 298.15 K (vibrations below 60 cm^-1 counted as 60): 416.6 J/(mol K)
Rotational constants (GHz): 3.517, 0.734, 0.655

O=[N+]([O-])[C@H]1CC[C@@H](Oc2ccccc2)CC1, C12H15NO3:

Harmonic vibrations (cm^-1): 18, 24, 58, 68, 136, 174, 192, 214, 251, 291, 356, 363, 380, 419, 448, 480, 515, 532, 596, 622, 672, 703, 727, 759, 766, 794, 825, 833, 854, 880, 902, 941, 945, 958, 978, 997, 1004, 1018, 1038, 1048, 1064, 1094, 1102, 1118, 1157, 1171, 1183, 1196, 1227, 1258, 1272, 1302, 1323, 1327, 1342, 1358, 1369, 1375, 1391, 1393, 1401, 1403, 1421, 1480, 1490, 1494, 1495, 1511, 1532, 1608, 1636, 1651, 3034, 3038, 3051, 3060, 3062, 3095, 3103, 3104, 3116, 3126, 3184, 3191, 3204, 3211, 3217
Zero-point energy: 7.050 eV
Entropy at 298.15 K (vibrations below 60 cm^-1 counted as 60): 489.6 J/(mol K)
Rotational constants (GHz): 1.254, 0.259, 0.244

CO[C@@H]1CC[C@@H](C(F)(F)F)[C@@H](CN)C1, C9H16F3NO:

Harmonic vibrations (cm^-1): 47, 58, 86, 108, 144, 160, 182, 210, 234, 238, 271, 313, 332, 349, 376, 404, 481, 484, 521, 536, 544, 604, 678, 727, 784, 820, 852, 860, 874, 918, 945, 981, 1006, 1058, 1065, 1078, 1087, 1132, 1136, 1154, 1162, 1171, 1186, 1198, 1211, 1221, 1235, 1273, 1296, 1305, 1336, 1350, 1364, 1380, 1386, 1395, 1401, 1409, 1429, 1448, 1478, 1486, 1494, 1499, 1510, 1514, 1522, 1668, 2986, 2997, 3004, 3050, 3052, 3054, 3057, 3061, 3067, 3076, 3097, 3102, 3112, 3134, 3524, 3606
Zero-point energy: 6.952 eV
Entropy at 298.15 K (vibrations below 60 cm^-1 counted as 60): 489.3 J/(mol K)
Rotational constants (GHz): 1.025, 0.509, 0.404

CO[C@@H]1CC[C@@H](C(F)(F)F)[C@H](CN)C1, C9H16F3NO:

Harmonic vibrations (cm^-1): 48, 57, 80, 107, 130, 164, 180, 217, 225, 235, 254, 279, 293, 337, 402, 411, 450, 470, 493, 523, 560, 574, 630, 710, 795, 848, 866, 888, 903, 929, 962, 981, 1019, 1031, 1073, 1087, 1107, 1121, 1138, 1150, 1165, 1180, 1184, 1208, 1224, 1236, 1263, 1272, 1292, 1304, 1323, 1344, 1353, 1365, 1382, 1386, 1399, 1417, 1423, 1430, 1480, 1492, 1502, 1504, 1512, 1516, 1520, 1668, 2948, 2998, 3018, 3032, 3034, 3039, 3042, 3056, 3061, 3078, 3093, 3101, 3110, 3137, 3523, 3605
Zero-point energy: 6.940 eV
Entropy at 298.15 K (vibrations below 60 cm^-1 counted as 60): 494.7 J/(mol K)
Rotational constants (GHz): 1.132, 0.421, 0.345

CO[C@@H]1CC[C@H](C(F)(F)F)[C@@H](CN)C1, C9H16F3NO:

Harmonic vibrations (cm^-1): 46, 56, 64, 107, 130, 173, 192, 213, 229, 238, 265, 295, 318, 353, 405, 411, 423, 451, 518, 556, 568, 608, 688, 725, 799, 829, 856, 867, 911, 922, 930, 983, 995, 1013, 1075, 1090, 1100, 1107, 1133, 1143, 1167, 1177, 1184, 1191, 1226, 1230, 1260, 1271, 1295, 1307, 1332, 1353, 1362, 1377, 1387, 1394, 1396, 1405, 1424, 1430, 1477, 1482, 1493, 1506, 1509, 1516, 1521, 1668, 2984, 2998, 3028, 3039, 3040, 3045, 3051, 3059, 3062, 3075, 3088, 3100, 3116, 3135, 3523, 3605
Zero-point energy: 6.948 eV
Entropy at 298.15 K (vibrations below 60 cm^-1 counted as 60): 492.7 J/(mol K)
Rotational constants (GHz): 0.986, 0.491, 0.407

C[Si](C)(C)[C@@H](O)/C=C/C(=O)C(F)F, C8H14F2O2Si:

Harmonic vibrations (cm^-1): 20, 32, 40, 59, 97, 123, 134, 141, 152, 158, 168, 197, 208, 225, 245, 250, 258, 310, 329, 365, 421, 578, 596, 637, 666, 683, 698, 708, 712, 739, 769, 782, 861, 870, 873, 891, 913, 968, 1015, 1101, 1112, 1137, 1143, 1212, 1283, 1288, 1291, 1297, 1320, 1342, 1376, 1380, 1387, 1455, 1461, 1462, 1467, 1471, 1478, 1665, 1758, 2978, 3028, 3031, 3032, 3109, 3112, 3113, 3115, 3123, 3124, 3134, 3155, 3202, 3799
Zero-point energy: 5.693 eV
Entropy at 298.15 K (vibrations below 60 cm^-1 counted as 60): 556.8 J/(mol K)
Rotational constants (GHz): 1.260, 0.305, 0.295